Reaction energies (computed, isolated molecules, 298.15 K, machine-learned potential, ±0.7 kcal/mol)

| reaction | type | heat of reaction (kcal/mol) | ΔG (kcal/mol) |
| --- | --- | --- | --- |
| C1NCC23CCC2CCC3O1 + ClCl (chlorine) -> ClC12CCC3CCC31CNCO2 + Cl (hydrogen chloride) | chlorination of a saturated carbon | -35.7 | -34.9 |
| COC(=O)c1cocc1OC + ClCl (chlorine) -> COC(=O)c1cocc1OCCl + Cl (hydrogen chloride) | chlorination of a saturated carbon | -30.6 | -30.1 |
| CCCC=CC(=O)CC(N)=O + Br (hydrogen bromide) -> CCCC(Br)CC(=O)CC(N)=O | addition of hydrogen bromide to the C=C bond | -15.2 | -4.0 |
| COCC(CC=O)c1ccc([N+](=O)[O-])cc1 + 3 [H][H] (hydrogen) -> COCC(CC=O)c1ccc(N)cc1 + 2 O (water) | reduction of the nitro group with hydrogen | -108.5 | -105.5 |